**Bonds broken and formed, computed (gas phase, 298.15 K, bond dissociation enthalpies in kJ/mol, from a machine-learned potential, ±2 kJ/mol)**

CSC1COC(F)C1 + Cl → CCl + FC1CC(S)CO1; broken C-S in CSC1COC(F)C1 310.5, Cl-H in Cl 431.1; formed C-Cl in CCl 349.7, S-H in FC1CC(S)CO1 366.8; ΔH 741.6 - 716.5 = 25.1 kJ/mol

ClC1CC(Br)CO1 + OO → O + OC1(Cl)CC(Br)CO1; broken H-C in ClC1CC(Br)CO1 403.7, O-O in OO 209.5; formed H-O in O 496.4, C-O in OC1(Cl)CC(Br)CO1 419.7; ΔH 613.2 - 916.1 = -302.9 kJ/mol

FC1CC(C2CC2)CO1 + [H][H] → FC1CCCO1 + C1CC1; broken C-C in FC1CC(C2CC2)CO1 407.0, H-H in [H][H] 435.4; formed C-H in FC1CCCO1 412.9, C-H in C1CC1 454.7; ΔH 842.4 - 867.6 = -25.2 kJ/mol